Reaction enthalpies from bond strengths (calculated, isolated molecules, 298.15 K, bond dissociation enthalpies in kJ/mol, ±3 kJ/mol):

CC(=O)Oc1cccc(-c2ccccc2)n1 + BrBr (bromine) → Brc1ccccc1 (bromobenzene) + CC(=O)Oc1cccc(Br)n1; broken C-C in CC(=O)Oc1cccc(-c2ccccc2)n1 482.9, Br-Br in BrBr (bromine) 192.5; formed C-Br in Brc1ccccc1 (bromobenzene) 343.3, C-Br in CC(=O)Oc1cccc(Br)n1 325.6; ΔH 675.4 - 668.9 = 6.5 kJ/mol